## Computed reaction energies (gas phase, 298.15 K, ±0.02 eV)

reaction	type	heat of reaction (eV)	Gibbs energy of reaction (eV)
C#CCCC(=O)OO + C (methane) ⇌ C#CCC (ethylacetylene) + CC(=O)OO (peracetic acid)	exchange of groups with methane	0.060	-0.051
C#CCCC(=O)OO + CSC (dimethyl sulfide) ⇌ C#CCCC(=O)O + CS(C)=O (dimethyl sulfoxide)	oxidation of dimethyl sulfide by the hydroperoxide	-2.099	-2.111
C#CCCC(=O)OO + ClCl (chlorine) ⇌ C#CC(Cl)CC(=O)OO + Cl (hydrogen chloride)	chlorination of a saturated carbon	-1.109	-1.086
C#CCCC(=O)OO + ClCl (chlorine) ⇌ C#CCC(Cl)C(=O)OO + Cl (hydrogen chloride)	chlorination of a saturated carbon	-1.071	-1.046
O=CCCO + CN (methylamine) ⇌ CN=CCCO + O (water)	imine formation with methylamine	-0.260	-0.197
O=CCCO + C (methane) ⇌ C=O (formaldehyde) + CCCO (1-propanol)	exchange of groups with methane	0.545	0.471
O=CCCO + ClCl (chlorine) ⇌ O=CC(Cl)CO + Cl (hydrogen chloride)	chlorination of a saturated carbon	-1.192	-1.175
O=CCCO + O (water) ⇌ OCCC(O)O	hydration of the carbonyl group	-0.324	0.173
CC(N)=CCl + C (methane) ⇌ CC (ethane) + NC=CCl	exchange of groups with methane	0.315	0.280
CC(N)=CCl + [H][H] (hydrogen) ⇌ CC(N)CCl	hydrogenation of the C=C bond	-0.976	-0.594
CC(N)=CCl + O (water) ⇌ CC(N)C(O)Cl	addition of water to the C=C bond	-0.396	0.119
CC(N)=CCl + Cl (hydrogen chloride) ⇌ CC(N)(Cl)CCl	addition of hydrogen chloride to the C=C bond	-0.572	-0.087
CCC(=O)CCC=O + ClCl (chlorine) ⇌ CCC(=O)C(Cl)CC=O + Cl (hydrogen chloride)	chlorination of a saturated carbon	-1.177	-1.152
CCC(=O)CCC=O + ClCl (chlorine) ⇌ CC(Cl)C(=O)CCC=O + Cl (hydrogen chloride)	chlorination of a saturated carbon	-1.244	-1.200
CCC(=O)CCC=O + OO (hydrogen peroxide) ⇌ CCC(=O)CCC(=O)O + O (water)	oxidation of the C(=O)-H group with hydrogen peroxide	-3.838	-3.779
CCC(=O)CCC=O + O (water) ⇌ CCC(=O)CCC(O)O	hydration of the carbonyl group	-0.339	0.179
C=CCC(N)CC=O + C (methane) ⇌ C=CCCN + CCC=O (propanal)	exchange of groups with methane	0.232	0.122
C=CCC(N)CC=O + O (water) ⇌ CC(O)CC(N)CC=O	addition of water to the C=C bond	-0.554	-0.062
C=CCC(N)CC=O + [H][H] (hydrogen) ⇌ C=CCC(N)CCO	hydrogenation of the C=O bond	-0.815	-0.427
C=CCC(N)CC=O + CO (methanol) ⇌ C=CCC(N)CC(O)OC	addition of methanol to the carbonyl group	-0.506	0.072
OCCc1ccn[nH]1 + ClCl (chlorine) ⇌ OC(Cl)Cc1ccn[nH]1 + Cl (hydrogen chloride)	chlorination of a saturated carbon	-1.466	-1.430
OCCc1ccn[nH]1 ⇌ C=Cc1ccn[nH]1 + O (water)	loss of water	0.368	-0.128
OCCc1ccn[nH]1 + ClCl (chlorine) ⇌ OCC(Cl)c1ccn[nH]1 + Cl (hydrogen chloride)	chlorination of a saturated carbon	-1.281	-1.238
OCCc1ccn[nH]1 + O[N+](=O)[O-] (nitric acid) ⇌ O=[N+]([O-])c1cc(CCO)[nH]n1 + O (water)	nitration of the aromatic ring with nitric acid	-1.208	-1.148
C=CCC(=N)N + Cl (hydrogen chloride) ⇌ N=C(N)CCCCl	addition of hydrogen chloride to the C=C bond	-0.657	-0.182
C=CCC(=N)N + Cl (hydrogen chloride) ⇌ CC(Cl)CC(=N)N	addition of hydrogen chloride to the C=C bond	-0.738	-0.264
C=CCC(=N)N + Br (hydrogen bromide) ⇌ N=C(N)CCCBr	addition of hydrogen bromide to the C=C bond	-0.761	-0.280
C=CCC(=N)N + C (methane) ⇌ C=CCC (1-butene) + N=CN	exchange of groups with methane	0.325	0.241
C=CC=NC#CC + [H][H] (hydrogen) ⇌ CC#CN=CCC	hydrogenation of the C=C bond	-1.176	-0.812
C=CC=NC#CC + Br (hydrogen bromide) ⇌ CC#CN=CCCBr	addition of hydrogen bromide to the C=C bond	-0.573	-0.130
C=CC=NC#CC + ClCl (chlorine) ⇌ C=CC=NC#CCCl + Cl (hydrogen chloride)	chlorination of a saturated carbon	-1.081	-1.053
C=CC=NC#CC + [H][H] (hydrogen) ⇌ C=CCNC#CC	hydrogenation of the C=N bond	-0.709	-0.355
C#CCOC(=O)C(N)N + C (methane) ⇌ C#CCOC(C)=O + NCN	exchange of groups with methane	0.157	0.051
C#CCOC(=O)C(N)N + [H][H] (hydrogen) ⇌ C=CCOC(=O)C(N)N	hydrogenation of the C#C bond to C=C	-1.870	-1.488
C#CCOC(=O)C(N)N + O (water) ⇌ C#CCO (hydroxymethylacetylene) + NC(N)C(=O)O	hydrolysis of the C(=O)-O bond	0.083	0.044
C#CCOC(=O)C(N)N + ClCl (chlorine) ⇌ C#CC(Cl)OC(=O)C(N)N + Cl (hydrogen chloride)	chlorination of a saturated carbon	-1.140	-1.113
NCc1ccnnn1 + ClCl (chlorine) ⇌ NC(Cl)c1ccnnn1 + Cl (hydrogen chloride)	chlorination of a saturated carbon	-1.410	-1.372
NCc1ccnnn1 + C (methane) ⇌ CN (methylamine) + Cc1ccnnn1	exchange of groups with methane	0.195	0.093
NCc1ccnnn1 + O[N+](=O)[O-] (nitric acid) ⇌ NCc1nnncc1[N+](=O)[O-] + O (water)	nitration of the aromatic ring with nitric acid	-0.952	-0.883
NCc1ccnnn1 + ClCl (chlorine) ⇌ NCc1cc(Cl)nnn1 + Cl (hydrogen chloride)	chlorination of the aromatic ring	-1.272	-1.251
CC(=O)NCS(=O)(=O)O + C (methane) ⇌ CC (ethane) + O=CNCS(=O)(=O)O	exchange of groups with methane	0.450	0.439
CC(=O)NCS(=O)(=O)O + O (water) ⇌ CC(=O)O (acetic acid) + NCS(=O)(=O)O	hydrolysis of the C(=O)-N bond	0.306	0.202
CC(=O)NCS(=O)(=O)O + ClCl (chlorine) ⇌ CC(=O)NC(Cl)S(=O)(=O)O + Cl (hydrogen chloride)	chlorination of a saturated carbon	-0.995	-0.967
CC(=O)NCS(=O)(=O)O + ClCl (chlorine) ⇌ O=C(CCl)NCS(=O)(=O)O + Cl (hydrogen chloride)	chlorination of a saturated carbon	-1.097	-1.052
N#CCCCCCCl ⇌ C=CCCCC#N + Cl (hydrogen chloride)	loss of hydrogen chloride	0.616	0.163
N#CCCCCCCl + C (methane) ⇌ CCCC#N + CCCCl	exchange of groups with methane	0.108	0.018
N#CCCCCCCl + ClCl (chlorine) ⇌ N#CCCC(Cl)CCCl + Cl (hydrogen chloride)	chlorination of a saturated carbon	-1.355	-1.321
N#CCCCCCCl + ClCl (chlorine) ⇌ N#CC(Cl)CCCCCl + Cl (hydrogen chloride)	chlorination of a saturated carbon	-1.033	-0.992